Relaxed molecules: computed positions (Å); atoms in the order of the SMILES, hydrogens last

N#C[C@@H](Cl)CCC1CC1

19
N#C[C@@H](Cl)CCC1CC1
N -2.282 3.120 1.932
C -1.476 2.412 1.501
C -0.501 1.475 0.947
Cl 1.116 1.876 1.606
C -0.883 0.033 1.259
C 0.027 -0.994 0.595
C 0.017 -0.916 -0.909
C 1.146 -1.532 -1.682
C 1.011 -0.036 -1.623
H -0.432 1.632 -0.127
H -1.911 -0.103 0.911
H -0.889 -0.096 2.341
H 1.049 -0.868 0.958
H -0.300 -1.986 0.913
H -0.962 -0.991 -1.366
H 0.915 -2.023 -2.614
H 1.944 -1.984 -1.111
H 0.692 0.476 -2.518
H 1.722 0.505 -1.015

Bonds of each atom but hydrogen, with their lengths:
N1: C2 1.156
C2: N1 1.156, C3 1.461
C3: C2 1.461, Cl4 1.792, C5 1.524, H10 1.088
Cl4: C3 1.792
C5: C3 1.524, C6 1.524, H11 1.094, H12 1.090
C6: C5 1.524, C7 1.506, H13 1.092, H14 1.092
C7: C6 1.506, C8 1.501, C9 1.507, H15 1.083
C8: C7 1.501, C9 1.503, H16 1.078, H17 1.080
C9: C7 1.507, C8 1.503, H18 1.079, H19 1.081

C=C[C@@H]1CC[C@@H]1[C@@H]1CO1

21
C=C[C@@H]1CC[C@@H]1[C@@H]1CO1
C -1.944 2.351 0.620
C -0.853 1.597 0.484
C -0.805 0.135 0.754
C 0.345 -0.407 1.639
C 0.483 -1.612 0.687
C -0.317 -0.829 -0.378
C 0.504 -0.152 -1.433
C 1.685 -0.763 -2.037
O 1.820 0.280 -1.065
H -2.885 1.921 0.940
H -1.925 3.413 0.421
H 0.078 2.056 0.165
H -1.772 -0.205 1.128
H 1.218 0.240 1.578
H 0.109 -0.606 2.681
H 1.496 -1.914 0.429
H -0.072 -2.481 1.035
H -1.118 -1.377 -0.878
H -0.031 0.580 -2.029
H 2.009 -1.740 -1.701
H 1.972 -0.487 -3.042

Bonds of each atom but hydrogen, with their lengths:
C1: C2 1.333, H10 1.083, H11 1.081
C2: C1 1.333, C3 1.487, H12 1.086
C3: C2 1.487, C4 1.549, C6 1.565, H13 1.091
C4: C3 1.549, C5 1.542, H14 1.088, H15 1.087
C5: C4 1.542, C6 1.545, H16 1.088, H17 1.088
C6: C3 1.565, C5 1.545, C7 1.498, H18 1.092
C7: C6 1.498, C8 1.460, O9 1.433, H19 1.085
C8: C7 1.460, O9 1.432, H20 1.083, H21 1.081
O9: C7 1.433, C8 1.432

CC(C)(C)[C@@H](Cc1ccc([N+](=O)[O-])cc1)N=O

33
CC(C)(C)[C@@H](Cc1ccc([N+](=O)[O-])cc1)N=O
C 2.642 1.576 0.724
C 1.657 0.922 1.691
C 2.326 -0.256 2.396
C 1.229 1.962 2.728
C 0.405 0.484 0.903
C 0.621 -0.704 -0.046
C -0.530 -0.881 -0.997
C -1.525 -1.827 -0.757
C -2.601 -1.966 -1.623
C -2.668 -1.141 -2.731
N -3.802 -1.278 -3.653
O -3.846 -0.523 -4.613
O -4.633 -2.138 -3.404
C -1.698 -0.186 -3.003
C -0.632 -0.065 -2.126
N -0.634 0.026 1.865
O -1.705 0.564 1.713
H 3.015 0.874 -0.022
H 3.502 1.953 1.277
H 2.181 2.417 0.205
H 1.628 -0.771 3.055
H 3.159 0.106 2.999
H 2.725 -0.978 1.683
H 0.571 1.528 3.482
H 0.703 2.793 2.255
H 2.107 2.361 3.237
H -0.002 1.338 0.355
H 1.538 -0.537 -0.610
H 0.760 -1.609 0.546
H -1.460 -2.460 0.119
H -3.378 -2.694 -1.451
H -1.791 0.436 -3.879
H 0.135 0.673 -2.322

Bonds of each atom but hydrogen, with their lengths:
C1: C2 1.527, H18 1.090, H19 1.090, H20 1.090
C2: C1 1.527, C3 1.527, C4 1.530, C5 1.543
C3: C2 1.527, H21 1.089, H22 1.090, H23 1.090
C4: C2 1.530, H24 1.091, H25 1.091, H26 1.090
C5: C2 1.543, C6 1.536, N16 1.488, H27 1.093
C6: C5 1.536, C7 1.504, H28 1.089, H29 1.090
C7: C6 1.504, C8 1.394, C15 1.397
C8: C7 1.394, C9 1.388, H30 1.083
C9: C8 1.388, C10 1.383, H31 1.079
C10: C9 1.383, N11 1.468, C14 1.388
N11: C10 1.468, O12 1.222, O13 1.222
O12: N11 1.222
O13: N11 1.222
C14: C10 1.388, C15 1.386, H32 1.078
C15: C7 1.397, C14 1.386, H33 1.082
N16: C5 1.488, O17 1.208
O17: N16 1.208

C/N=C(/C)[S@@](C)=O

16
C/N=C(/C)[S@@](C)=O
C 1.619 -0.562 1.422
N 0.170 -0.476 1.459
C -0.464 0.195 0.595
C -1.953 0.317 0.605
S 0.332 1.153 -0.765
C 0.473 -0.275 -1.856
O -0.719 2.029 -1.334
H 1.900 -1.538 1.027
H 1.990 -0.509 2.442
H 2.106 0.214 0.827
H -2.246 1.360 0.717
H -2.374 -0.019 -0.343
H -2.343 -0.279 1.423
H 1.159 -0.999 -1.418
H -0.514 -0.709 -2.001
H 0.863 0.096 -2.800

Bonds of each atom but hydrogen, with their lengths:
C1: N2 1.452, H8 1.090, H9 1.087, H10 1.092
N2: C1 1.452, C3 1.264
C3: N2 1.264, C4 1.494, S5 1.844
C4: C3 1.494, H11 1.089, H12 1.090, H13 1.085
S5: C3 1.844, C6 1.803, O7 1.482
C6: S5 1.803, H14 1.089, H15 1.088, H16 1.087
O7: S5 1.482

CC(=O)NCC(=O)/N=C\Oc1ccccc1

28
CC(=O)NCC(=O)/N=C\Oc1ccccc1
C 3.746 1.321 0.298
C 2.459 1.051 -0.436
O 1.369 1.304 0.053
N 2.592 0.512 -1.675
C 1.452 0.108 -2.465
C 1.054 -1.350 -2.272
O 0.765 -2.066 -3.197
N 1.118 -1.794 -0.941
C 0.164 -1.533 -0.161
O -0.976 -0.939 -0.574
C -1.852 -0.516 0.421
C -1.422 0.353 1.413
C -2.339 0.768 2.373
C -3.658 0.331 2.324
C -4.070 -0.527 1.309
C -3.163 -0.960 0.349
H 3.778 0.682 1.178
H 3.742 2.355 0.635
H 4.631 1.139 -0.306
H 3.507 0.235 -1.978
H 0.604 0.720 -2.154
H 1.646 0.267 -3.522
H 0.193 -1.802 0.889
H -0.403 0.719 1.401
H -2.021 1.446 3.151
H -4.366 0.663 3.071
H -5.095 -0.864 1.266
H -3.455 -1.628 -0.448

Bonds of each atom but hydrogen, with their lengths:
C1: C2 1.506, H17 1.088, H18 1.088, H19 1.087
C2: C1 1.506, O3 1.221, N4 1.358
O3: C2 1.221
N4: C2 1.358, C5 1.445, H20 1.003
C5: N4 1.445, C6 1.524, H21 1.091, H22 1.086
C6: C5 1.524, O7 1.205, N8 1.405
O7: C6 1.205
N8: C6 1.405, C9 1.260
C9: N8 1.260, O10 1.350, H23 1.084
O10: C9 1.350, C11 1.392
C11: O10 1.392, C12 1.387, C16 1.386
C12: C11 1.387, C13 1.391, H24 1.083
C13: C12 1.391, C14 1.390, H25 1.080
C14: C13 1.390, C15 1.391, H26 1.081
C15: C14 1.391, C16 1.390, H27 1.080
C16: C11 1.386, C15 1.390, H28 1.080

O/N=C(\S)CC(F)F

13
O/N=C(\S)CC(F)F
O 1.235 -1.989 -1.349
N 1.050 -1.183 -0.221
C 0.449 -0.086 -0.496
S -0.095 0.450 -2.070
C 0.184 0.828 0.665
C -1.212 0.672 1.219
F -1.337 1.442 2.331
F -2.133 1.111 0.324
H 1.716 -2.738 -0.989
H 0.398 -0.603 -2.732
H 0.318 1.871 0.379
H 0.887 0.582 1.458
H -1.461 -0.355 1.483

Bonds of each atom but hydrogen, with their lengths:
O1: N2 1.399, H9 0.960
N2: O1 1.399, C3 1.281
C3: N2 1.281, S4 1.749, C5 1.501
S4: C3 1.749, H10 1.338
C5: C3 1.501, C6 1.510, H11 1.090, H12 1.088
C6: C5 1.510, F7 1.358, F8 1.357, H13 1.089
F7: C6 1.358
F8: C6 1.357